Distorted molecules: computed positions (Å) and forces (eV/Å, ±0.009); atoms in the order of the SMILES, hydrogens last

# O=C(Cc1cccs1)NCc1ccco1

Energy above the relaxed shape: 6.21 eV

atom x y z Fx Fy Fz
O1 -1.15 2.59 -0.36 -1.88 3.39 1.93
C2 -0.67 1.62 -0.80 2.19 -2.08 -2.69
C3 -1.23 0.93 -2.02 -4.58 1.00 2.45
C4 -0.94 -0.47 -2.04 0.80 -5.18 -0.40
C5 -0.10 -1.24 -2.79 3.68 4.50 -5.63
C6 0.13 -2.67 -2.79 -7.40 7.38 6.81
C7 -0.68 -3.09 -1.82 -0.80 1.20 1.19
S8 -1.62 -1.69 -0.93 0.90 -1.93 -1.12
N9 0.52 1.11 -0.45 1.40 -1.41 1.71
C10 1.15 1.66 0.87 5.78 -2.48 -8.07
C11 0.94 0.84 1.93 -5.84 4.23 6.18
C12 -0.01 1.33 3.08 2.96 -1.74 -5.46
C13 0.04 0.18 3.84 -2.33 -0.06 3.60
C14 0.97 -0.70 3.37 -0.50 -2.34 0.27
O15 1.44 -0.31 2.14 0.91 -1.23 1.23
H16 -2.40 1.09 -1.69 2.35 -0.57 -1.38
H17 -1.11 1.45 -2.94 0.48 0.32 -0.55
H18 0.58 -0.55 -3.74 -2.04 -1.99 2.83
H19 0.73 -3.05 -3.38 5.96 -4.48 -5.78
H20 -0.64 -4.10 -1.56 -0.88 -1.33 1.24
H21 0.72 0.13 -0.75 -0.09 1.46 0.50
H22 0.89 2.64 0.73 -0.65 2.52 1.22
H23 2.39 1.51 0.52 -3.12 0.88 1.06
H24 -0.73 2.15 2.92 0.79 -0.66 0.54
H25 -0.70 0.09 4.73 1.95 -0.44 -1.45
H26 1.18 -1.74 3.65 -0.03 1.04 -0.22

# Cc1ccc([C@H]2C(=O)NC(=O)[C@@H]2S)cc1

Energy above the relaxed shape: 5.57 eV

atom x y z Fx Fy Fz
C1 0.69 -2.78 3.28 -0.72 -1.06 -2.95
C2 0.28 -1.93 1.93 3.63 0.04 9.10
C3 -0.33 -2.43 0.91 -1.07 2.93 -5.23
C4 -0.60 -1.59 -0.21 1.13 1.25 3.17
C5 -0.27 -0.22 0.01 -3.14 -0.88 -4.32
C6 -0.69 0.78 -1.13 3.23 -5.62 -4.79
C7 -1.40 1.97 -0.87 8.81 0.17 -5.02
O8 -2.29 2.03 -0.24 -11.28 1.42 7.55
N9 -0.73 3.00 -1.44 -1.71 3.72 0.16
C10 0.37 2.73 -2.20 -0.01 -0.80 0.95
O11 1.00 3.60 -2.73 0.82 -0.16 -0.85
C12 0.62 1.16 -2.02 -12.19 3.70 -8.85
S13 0.73 0.39 -3.72 1.02 1.16 1.34
C14 0.24 0.25 1.18 0.38 4.62 -0.56
C15 0.56 -0.61 2.20 0.27 2.56 -1.11
H16 0.83 -3.79 2.84 0.61 0.38 0.78
H17 -0.23 -2.90 3.83 -0.02 0.36 0.66
H18 1.57 -2.42 3.87 -0.99 -0.21 -0.82
H19 -0.58 -3.36 0.69 -0.79 -4.61 0.13
H20 -1.05 -2.10 -1.03 -0.31 0.54 -0.95
H21 -1.24 0.28 -2.06 0.24 0.36 2.59
H22 -1.19 3.97 -1.28 1.54 -2.09 -0.81
H23 1.25 1.06 -1.44 11.62 -2.09 8.76
H24 1.73 1.29 -4.08 -0.82 -0.77 0.07
H25 0.35 1.52 1.09 0.02 -3.67 1.10
H26 1.02 -0.11 3.07 -0.26 -1.27 -0.11